Calculated positions (Å), molecules relaxed and distorted. Atoms in the order of the SMILES, hydrogens last

**CC(=O)C(=O)[C@H]1CO1**

0.212 eV higher:
14
positions
C -1.808 -0.705 1.185
C -0.449 -0.092 0.974
O 0.462 -0.198 1.766
C -0.319 0.810 -0.232
O -1.106 1.763 -0.405
C 0.707 0.505 -1.267
C 2.040 0.008 -0.783
O 1.081 -0.850 -1.327
H -1.814 -1.223 2.142
H -2.598 0.074 1.162
H -2.021 -1.430 0.361
H 0.653 1.089 -2.171
H 2.875 0.244 -1.458
H 2.268 -0.075 0.218

Relaxed:
14
positions
C -1.804 -0.706 1.180
C -0.469 -0.065 0.974
O 0.466 -0.156 1.737
C -0.340 0.832 -0.262
O -1.116 1.748 -0.410
C 0.738 0.537 -1.246
C 2.053 0.034 -0.823
O 1.071 -0.852 -1.349
H -1.825 -1.221 2.136
H -2.582 0.053 1.129
H -1.984 -1.415 0.370
H 0.643 1.071 -2.183
H 2.889 0.224 -1.482
H 2.258 -0.083 0.231

**CC#C/C=C/C=C\C=C/c1ccc([N+](=O)[O-])cc1**

2.403 eV higher:
31
positions
C -2.497 7.188 -0.625
C -1.694 6.000 -0.887
C -1.032 5.009 -1.099
C -0.241 3.860 -1.368
C -0.452 2.656 -0.797
C 0.368 1.509 -1.101
C 0.227 0.264 -0.590
C -0.821 -0.150 0.319
C -0.671 -1.301 0.736
C 0.003 -2.481 0.837
C -0.502 -3.785 0.767
C 0.344 -4.880 0.699
C 1.713 -4.659 0.718
N 2.619 -5.809 0.646
O 3.821 -5.585 0.627
O 2.118 -6.923 0.608
C 2.252 -3.386 0.817
C 1.391 -2.300 0.881
H -2.829 7.641 -1.558
H -3.377 6.936 -0.035
H -1.919 7.929 -0.077
H 0.572 3.976 -2.075
H -1.264 2.557 -0.088
H 1.171 1.677 -1.809
H 0.927 -0.493 -0.917
H -1.620 0.556 0.502
H -1.846 -1.551 1.471
H -1.572 -3.938 0.751
H -0.034 -5.888 0.630
H 3.322 -3.261 0.853
H 1.797 -1.306 0.995

Relaxed:
31
positions
C -2.497 7.188 -0.625
C -1.694 6.000 -0.887
C -1.032 5.009 -1.099
C -0.241 3.860 -1.368
C -0.452 2.656 -0.797
C 0.368 1.509 -1.101
C 0.227 0.264 -0.590
C -0.821 -0.150 0.319
C -0.941 -1.359 0.906
C 0.003 -2.481 0.837
C -0.502 -3.785 0.767
C 0.344 -4.880 0.699
C 1.713 -4.659 0.718
N 2.619 -5.809 0.646
O 3.821 -5.585 0.627
O 2.118 -6.923 0.608
C 2.252 -3.386 0.817
C 1.391 -2.300 0.881
H -2.829 7.641 -1.558
H -3.377 6.936 -0.035
H -1.919 7.929 -0.077
H 0.572 3.976 -2.075
H -1.264 2.557 -0.088
H 1.171 1.677 -1.809
H 0.927 -0.493 -0.917
H -1.620 0.556 0.502
H -1.846 -1.551 1.471
H -1.572 -3.938 0.751
H -0.034 -5.888 0.630
H 3.322 -3.261 0.853
H 1.797 -1.306 0.995

**NC(=O)[C@H](C(=O)O)c1ccccc1**

0.401 eV higher:
22
positions
N -1.118 -0.560 -2.024
C -0.497 0.586 -2.039
O -0.440 1.241 -3.072
C 0.027 1.119 -0.677
C 1.412 1.792 -0.854
O 2.202 1.778 -0.018
O 1.597 2.509 -1.991
C 0.015 0.112 0.390
C -0.961 0.211 1.404
C -1.048 -0.712 2.439
C -0.120 -1.783 2.467
C 0.858 -1.839 1.497
C 0.932 -0.894 0.471
H -1.171 -1.167 -1.202
H -1.522 -0.925 -2.914
H -0.664 1.975 -0.466
H 0.824 2.282 -2.617
H -1.740 0.988 1.381
H -1.858 -0.654 3.184
H -0.155 -2.492 3.284
H 1.620 -2.627 1.567
H 1.713 -0.936 -0.266

Relaxed:
22
positions
N -1.113 -0.606 -2.015
C -0.515 0.594 -2.038
O -0.440 1.267 -3.062
C 0.028 1.125 -0.710
C 1.402 1.813 -0.868
O 2.230 1.773 -0.001
O 1.571 2.507 -1.988
C 0.003 0.134 0.422
C -0.993 0.208 1.391
C -1.057 -0.732 2.416
C -0.122 -1.757 2.475
C 0.878 -1.837 1.510
C 0.943 -0.897 0.491
H -1.133 -1.161 -1.180
H -1.487 -0.963 -2.875
H -0.653 1.948 -0.469
H 0.829 2.297 -2.597
H -1.720 1.008 1.350
H -1.833 -0.658 3.165
H -0.167 -2.487 3.271
H 1.615 -2.627 1.558
H 1.735 -0.951 -0.243

**C[S@](=O)/C=C/[C@@H]1C[C@@H]1CN**

Relaxed:
23
positions
C -1.271 1.033 -3.312
S -2.320 0.335 -2.029
O -2.578 1.423 -1.056
C -1.085 -0.719 -1.317
C -0.723 -0.525 -0.049
C 0.235 -1.366 0.680
C 0.053 -1.572 2.170
C 1.199 -0.751 1.676
C 1.232 0.740 1.903
N 1.902 1.517 0.865
H -0.450 1.558 -2.828
H -0.903 0.235 -3.955
H -1.884 1.724 -3.885
H -0.733 -1.536 -1.936
H -1.183 0.315 0.466
H 0.614 -2.213 0.126
H -0.770 -1.043 2.629
H 0.240 -2.560 2.566
H 2.171 -1.229 1.697
H 0.218 1.124 2.007
H 1.733 0.942 2.851
H 1.445 1.362 -0.025
H 2.858 1.204 0.757

6.939 eV higher:
23
positions
C -1.170 0.942 -3.361
S -2.135 0.360 -1.991
O -2.667 1.293 -1.141
C -1.151 -0.728 -1.288
C -0.818 -0.507 -0.088
C 0.191 -1.350 0.768
C 0.020 -1.481 2.140
C 1.106 -0.781 1.656
C 1.304 0.810 1.956
N 1.895 1.539 0.896
H -0.443 1.518 -2.845
H -1.121 0.202 -3.888
H -1.908 1.751 -3.937
H -0.776 -1.563 -2.050
H -1.196 0.367 0.413
H 0.704 -2.142 0.017
H -0.816 -0.957 2.711
H 0.070 -2.516 2.737
H 2.372 -1.284 1.825
H 0.247 0.989 1.931
H 1.733 0.948 2.710
H 1.373 1.262 -0.067
H 2.908 1.287 0.727

**COC(=O)CC(=S)P(C)C**

1.040 eV higher:
21
positions
C 2.456 1.476 2.315
O 2.368 1.042 0.951
C 1.299 0.279 0.683
O 0.467 -0.020 1.499
C 1.298 -0.126 -0.775
C 0.212 -1.134 -1.067
S 0.474 -2.536 -0.935
P -1.331 -0.482 -1.751
C -2.551 -1.743 -1.254
C -1.740 0.888 -0.597
H 1.586 2.071 2.578
H 2.516 0.618 2.978
H 3.359 2.071 2.372
H 1.178 0.783 -1.370
H 2.275 -0.545 -1.007
H -3.546 -1.359 -1.480
H -2.470 -1.968 -0.191
H -2.388 -2.654 -1.822
H -1.014 1.694 -0.693
H -2.711 1.282 -0.894
H -1.773 0.555 0.438

Relaxed:
21
positions
C 2.456 1.476 2.315
O 2.368 1.042 0.951
C 1.299 0.279 0.683
O 0.467 -0.020 1.499
C 1.298 -0.126 -0.775
C 0.212 -1.134 -1.067
S 0.510 -2.728 -0.917
P -1.331 -0.482 -1.751
C -2.551 -1.743 -1.254
C -1.740 0.888 -0.597
H 1.586 2.071 2.578
H 2.516 0.618 2.978
H 3.359 2.071 2.372
H 1.178 0.783 -1.370
H 2.275 -0.545 -1.007
H -3.546 -1.359 -1.480
H -2.470 -1.968 -0.191
H -2.388 -2.654 -1.822
H -1.014 1.694 -0.693
H -2.711 1.282 -0.894
H -1.773 0.555 0.438

**CN(C)CC(=O)/C=C/C(F)F**

11.866 eV higher:
22
positions
C 2.028 1.121 1.795
N 1.064 0.893 0.646
C 1.752 1.108 -0.400
C -0.136 1.354 1.072
C -1.157 0.643 -0.101
O -2.201 1.352 -0.651
C -1.033 -0.773 -0.198
C -1.886 -1.446 -1.273
C -1.800 -3.025 -1.301
F -1.512 -3.045 -3.014
F -2.731 -3.432 -1.209
H 1.643 0.641 2.824
H 3.225 0.753 1.739
H 1.956 2.088 1.969
H 1.141 1.107 -1.292
H 2.578 0.979 -0.623
H 1.858 2.435 -0.477
H -0.293 2.485 1.066
H -0.595 0.930 1.985
H -0.098 -1.246 0.173
H -2.745 -0.947 -1.722
H -0.832 -3.458 -1.064

Relaxed:
22
positions
C 1.988 1.053 1.912
N 1.145 0.731 0.774
C 1.695 1.310 -0.443
C -0.209 1.200 0.988
C -1.173 0.632 -0.036
O -2.035 1.316 -0.544
C -1.027 -0.818 -0.351
C -1.834 -1.408 -1.232
C -1.717 -2.854 -1.559
F -1.498 -3.011 -2.891
F -2.885 -3.489 -1.277
H 1.589 0.583 2.809
H 2.992 0.668 1.738
H 2.059 2.136 2.087
H 1.069 1.052 -1.298
H 2.691 0.909 -0.618
H 1.761 2.406 -0.384
H -0.300 2.295 0.967
H -0.546 0.852 1.969
H -0.241 -1.361 0.156
H -2.607 -0.848 -1.744
H -0.916 -3.358 -1.021

**C[C@H](CS(C)(=O)=O)OO**

0.996 eV higher:
19
positions
C -0.121 2.430 0.318
C 0.127 0.930 0.440
C -0.035 0.274 -0.970
S -0.055 -1.535 -0.921
C 1.180 -2.039 0.269
O 0.239 -2.132 -2.151
O -1.356 -1.852 -0.222
O -0.632 0.343 1.493
O -1.989 0.384 1.068
H 0.525 2.821 -0.453
H -0.003 2.910 1.195
H -1.221 2.653 0.003
H 1.109 0.781 0.714
H -0.893 0.509 -1.380
H 0.873 0.448 -1.590
H 0.901 -1.658 1.272
H 1.225 -3.116 0.271
H 2.119 -1.634 -0.114
H -2.158 -0.474 0.642

Relaxed:
19
positions
C -0.143 2.421 0.288
C 0.149 0.940 0.427
C -0.003 0.229 -0.916
S -0.079 -1.550 -0.855
C 1.199 -2.028 0.261
O 0.251 -2.041 -2.159
O -1.340 -1.924 -0.267
O -0.619 0.335 1.457
O -2.011 0.404 1.070
H 0.513 2.870 -0.455
H 0.013 2.917 1.243
H -1.176 2.567 -0.017
H 1.167 0.795 0.798
H -0.940 0.503 -1.405
H 0.822 0.482 -1.580
H 0.966 -1.653 1.252
H 1.197 -3.116 0.250
H 2.151 -1.654 -0.108
H -2.118 -0.496 0.714